# Proton affinities (computed, gas phase, 298.15 K, ±2 kJ/mol)

## CC(=O)Nc1nc(Br)cs1

ion formed: atom; proton affinity (kJ/mol)
- CC(=O)Nc1[nH+]c(Br)cs1: N; 912
- CC(=[OH+])Nc1nc(Br)cs1: O; 884

## CC(=O)Nc1nc(C#N)cs1

- CC(=O)Nc1[nH+]c(C#N)cs1: N; 878
- CC(=[OH+])Nc1nc(C#N)cs1: O; 856
- CC(=O)Nc1nc(C#[NH+])cs1: N; 817

## CC(=O)Nc1nc(C(C)=O)cs1

- CC(=O)Nc1[nH+]c(C(C)=O)cs1: N; 926
- CC(=O)Nc1nc(C(C)=[OH+])cs1: O; 896
- CC(=O)c1csc(NC(C)=[OH+])n1: O; 841

## CC(=O)Nc1nc(C)cs1

- CC(=O)Nc1[nH+]c(C)cs1: N; 946
- CC(=[OH+])Nc1nc(C)cs1: O; 910

## CC(=O)Nc1nc(C2CC2)cs1

- CC(=O)Nc1[nH+]c(C2CC2)cs1: N; 947
- CC(=[OH+])Nc1nc(C2CC2)cs1: O; 908

## CC(=O)Nc1nc(CN)cs1

- CC(=O)Nc1[nH+]c(CN)cs1: N; 958
- CC(=O)Nc1nc(C[NH3+])cs1: N; 943
- CC(=[OH+])Nc1nc(CN)cs1: O; 863

## CC(=O)Nc1nc(CO)cs1

- CC(=O)Nc1[nH+]c(CO)cs1: N; 943
- CC(=[OH+])Nc1nc(CO)cs1: O; 903

## CC(=O)Nc1nc(Cc2ccccc2)cs1

- CC(=O)Nc1[nH+]c(Cc2ccccc2)cs1: N; 956
- CC(=[OH+])Nc1nc(Cc2ccccc2)cs1: O; 867

## CC(=O)Nc1nc(N(C)C)cs1

- CC(=O)Nc1[nH+]c(N(C)C)cs1: N; 952
- CC(=O)Nc1nc([NH+](C)C)cs1: N; 942
- CC(=[OH+])Nc1nc(N(C)C)cs1: O; 919

## CC(=O)Nc1nc(N)cs1

- CC(=O)Nc1[nH+]c(N)cs1: N; 939
- CC(=[OH+])Nc1nc(N)cs1: O; 910
- CC(=O)Nc1nc([NH3+])cs1: N; 887

## CC(=O)Nc1nc(O)cs1

- CC(=O)Nc1[nH+]c(O)cs1: N; 919
- CC(=[OH+])Nc1nc(O)cs1: O; 890
- CC(=O)Nc1nc([OH2+])cs1: O; 744

## CC(=O)Nc1nc(OC(C)=O)cs1

- CC(=O)Nc1[nH+]c(OC(C)=O)cs1: N; 929
- CC(=O)Oc1csc(NC(C)=[OH+])n1: O; 900